Enthalpies of isomers (calculated, gas phase, 298.15 K):

C8H16N2O2 (±0.5 kcal/mol)

isomer: ΔH relative to the lowest isomer listed (kcal/mol)
- CC(=O)O/C=C/N(C)CN(C)C: 5.3
- COCCN(C)/C=C\NC(C)=O: 1.0
- COC/C=C/N(C)CNC(C)=O: 0.0

C11H7NS (±0.6 kcal/mol)

- C#Cc1ncccc1-c1cccs1: 61.2
- C#Cc1csc(-c2ccccc2)n1: 52.5
- N#Cc1cccc(-c2cccs2)c1: 20.5
- c1ccc2cc3nscc3cc2c1: 17.6
- c1cc2c(ccc3ccsc32)cn1: 5.6
- c1ccc2c(c1)ccc1ncsc12: 0.0

C9H13NO2 (±0.2 kcal/mol)

- CC(C)(C)[C@@H]1C[C@H](C#N)OC1=O: 0.6
- CC(C)(C)[C@@H]1C[C@@H](C#N)OC1=O: 0.0

C7H10ClNO2 (±0.2 kcal/mol)

- C=CO[C@@H](/C=C\Cl)NC(C)=O: 0.6
- C=CO[C@@H](/C=C/Cl)NC(C)=O: 0.0